Distorted molecules: calculated positions (Å), displacements from the relaxed shape (Å), forces (eV/Å, ±0.009) and work on the way back, half of force times distance (eV); atoms in the order of the SMILES, hydrogens last

## CC(=O)CC(=O)Cl

atom x y z dx dy dz Fx Fy Fz work
C1 -0.488 -0.817 1.340 -0.010 -0.009 -0.038 -0.040 -2.228 6.704 0.117
C2 -0.639 0.273 0.583 0.065 -0.148 0.038 -3.145 10.761 -2.975 0.955
O3 -1.195 1.381 1.022 0.057 -0.031 0.057 1.960 -4.230 -0.958 -0.094
C4 -0.279 0.404 -0.878 -0.049 0.028 0.025 2.901 -5.720 0.413 0.146
C5 1.326 0.291 -1.020 0.057 -0.107 -0.006 -4.668 1.703 -1.242 0.220
O6 2.003 0.397 -0.094 -0.053 0.007 0.036 2.845 -0.450 1.387 0.052
Cl7 1.684 0.508 -2.759 -0.123 0.066 -0.048 0.790 -0.357 0.158 0.064
H8 0.480 -1.219 1.436 -0.106 -0.181 0.024 1.748 0.254 0.266 0.112
H9 -0.918 -1.650 0.950 0.069 0.008 0.027 -2.103 -2.332 -1.230 0.098
H10 -0.927 -0.566 2.410 -0.070 0.078 0.029 0.963 -0.815 -2.180 0.097
H11 -0.526 1.232 -1.427 0.101 -0.004 0.013 -1.087 2.027 -0.749 0.064
H12 -0.570 -0.567 -1.414 0.011 -0.040 -0.008 -0.164 1.387 0.408 0.030

Sum of the work: 1.863 eV. Energy above the relaxed shape: 1.867 eV

## CC(=O)/N=C/C=C/C(F)F

atom x y z dx dy dz Fx Fy Fz work
C1 2.841 -1.319 1.851 0.000 0.000 0.000 -0.040 -0.010 -0.011 0.000
C2 1.538 -1.649 1.187 0.000 0.000 0.000 0.076 -0.037 0.101 0.000
O3 0.880 -2.633 1.428 0.000 0.000 0.000 -0.010 0.039 -0.044 0.000
N4 1.171 -0.715 0.179 0.000 0.000 0.000 -0.058 0.041 -0.081 0.000
C5 -0.061 -0.378 0.163 0.000 0.000 0.000 -0.056 -0.134 0.055 0.000
C6 -0.576 0.534 -0.845 0.000 0.000 0.000 0.194 0.134 -0.142 0.000
C7 -1.863 0.888 -0.861 0.000 0.000 0.000 -0.826 0.863 0.277 0.000
C8 -2.452 1.810 -1.875 0.000 0.000 0.000 0.014 1.802 0.827 0.000
F9 -1.490 2.381 -2.636 0.000 0.000 0.000 -1.069 0.053 0.844 0.000
F10 -3.320 3.111 -1.049 -0.201 0.300 0.190 2.294 -3.537 -2.179 0.968
H11 3.018 -1.999 2.677 0.000 0.000 0.000 -0.002 -0.002 -0.002 0.000
H12 3.640 -1.405 1.116 0.000 0.000 0.000 0.011 0.002 -0.010 0.000
H13 2.832 -0.287 2.196 0.000 0.000 0.000 0.004 0.012 0.005 0.000
H14 -0.763 -0.768 0.905 0.000 0.000 0.000 0.004 0.016 -0.016 0.000
H15 0.124 0.912 -1.577 0.000 0.000 0.000 0.021 0.020 0.022 0.000
H16 -2.560 0.503 -0.127 0.000 0.000 0.000 0.010 0.003 -0.041 0.000
H17 -3.158 1.317 -2.543 0.000 0.000 0.000 -0.567 0.736 0.396 0.000

Sum of the work: 0.968 eV. Energy above the relaxed shape: 1.441 eV

## C#CCOCC(=O)O

atom x y z dx dy dz Fx Fy Fz work
C1 1.918 -1.372 -1.814 -0.045 0.048 -0.161 -10.609 2.418 14.242 0.850
C2 1.215 -1.092 -0.633 -0.087 0.305 0.012 10.263 -2.657 -17.189 0.955
C3 0.560 -1.278 0.442 0.074 0.057 -0.131 -4.231 -3.217 9.982 0.902
O4 -0.781 -0.947 0.495 0.085 0.050 0.191 -3.194 1.767 -2.469 0.327
C5 -1.059 0.260 -0.346 -0.023 -0.009 -0.090 5.302 0.193 4.077 0.245
C6 -0.828 1.590 0.681 -0.005 0.197 -0.055 2.946 -13.204 -0.178 1.303
O7 -0.297 1.323 1.706 0.141 0.044 -0.161 0.599 1.658 2.150 0.094
O8 -1.245 2.548 0.138 -0.123 -0.031 -0.031 -2.824 9.883 -1.943 -0.051
H9 2.577 -1.449 -2.469 0.028 0.005 0.068 5.455 -0.232 -5.534 0.112
H10 0.953 -0.511 1.081 0.029 0.116 -0.197 1.135 -0.057 1.565 0.141
H11 0.518 -2.459 1.092 0.066 -0.146 0.046 0.788 3.354 -2.157 0.268
H12 -0.272 0.281 -1.129 0.100 -0.157 -0.020 -1.263 0.296 0.013 0.087
H13 -2.026 0.362 -0.543 0.035 0.032 0.075 -3.927 -0.457 -1.556 0.134
H14 -1.086 3.262 0.815 -0.128 0.009 -0.026 -0.440 0.253 -1.004 -0.042

Sum of the work: 5.326 eV. Energy above the relaxed shape: 5.684 eV